**Enthalpies of isomers (calculated, gas phase, 298.15 K)**

C14H14O3 (±0.3 kcal/mol)

| isomer | enthalpy above the lowest of these (kcal/mol) |
| --- | --- |
| COc1ccc(CO/C=C\c2ccco2)cc1 | 0.0 |
| COc1ccc(CO/C=C/c2ccco2)cc1 | 0.3 |

C13H15ClO (±0.7 kcal/mol)

| isomer | enthalpy above the lowest of these (kcal/mol) |
| --- | --- |
| CC(C)CC(=O)/C=C/c1ccc(Cl)cc1 | 0.0 |
| COc1ccc([C@@H]2CCC=C[C@H]2Cl)cc1 | 8.5 |
| C=C(C)[C@@H](CC=O)Cc1ccc(Cl)cc1 | 9.1 |

C14H21BrN2O3 (±0.3 kcal/mol)

| isomer | enthalpy above the lowest of these (kcal/mol) |
| --- | --- |
| CC(=O)N[C@@H]1CCCO[C@@H]1C[C@H](Br)Cc1c[nH]cc1O | 0.0 |
| CC(=O)N[C@@H]1CCCO[C@H]1C[C@H](Br)Cc1c[nH]cc1O | 0.3 |
| CC(=O)N[C@@H]1CCCO[C@H]1C[C@@H](Br)Cc1c[nH]cc1O | 2.0 |
| CC(=O)N[C@@H]1CCCO[C@@H]1C[C@@H](Br)Cc1c[nH]cc1O | 3.3 |